## Conformers, computed (gas phase, atoms numbered as in the SMILES, hydrogens last, ±0.4 kJ/mol)

### CC(=O)NC[C@@](O)(C#N)S(C)(=O)=O

{"conformer": "1", "shape": "C1-C2-N4-C5 175°; C2-N4-C5-C6 -65°; N4-C5-C6-O7 78°; C5-C6-O7-H20 -31°; C5-C6-S10-C11 -166°; hydrogen bond O7-H···O3 1.73 Å", "energy_above_the_lowest_kj_per_mol": 0.0}
{"conformer": "2", "shape": "C1-C2-N4-C5 176°; C2-N4-C5-C6 73°; N4-C5-C6-O7 -75°; C5-C6-O7-H20 20°; C5-C6-S10-C11 174°; hydrogen bond O7-H···O3 1.74 Å", "energy_above_the_lowest_kj_per_mol": 5.2}
{"conformer": "3", "shape": "C1-C2-N4-C5 169°; C2-N4-C5-C6 -101°; N4-C5-C6-O7 -176°; C5-C6-O7-H20 -173°; C5-C6-S10-C11 53°; hydrogen bond O7-H···O13 2.29 Å", "energy_above_the_lowest_kj_per_mol": 14.6}
{"conformer": "4", "shape": "C1-C2-N4-C5 -169°; C2-N4-C5-C6 -130°; N4-C5-C6-O7 44°; C5-C6-O7-H20 -33°; C5-C6-S10-C11 179°; hydrogen bond N4-H···O13 2.27 Å", "energy_above_the_lowest_kj_per_mol": 17.1}
{"conformer": "5", "shape": "C1-C2-N4-C5 -172°; C2-N4-C5-C6 -78°; N4-C5-C6-O7 66°; C5-C6-O7-H20 -9°; C5-C6-S10-C11 98°; hydrogen bond O7-H···O3 1.75 Å", "energy_above_the_lowest_kj_per_mol": 18.1}

### CC(=O)NC[C@@](O)(C#N)c1ccccc1

{"conformer": "1", "shape": "C1-C2-N4-C5 176°; C2-N4-C5-C6 76°; N4-C5-C6-O7 -72°; C5-C6-O7-H22 21°; C5-C6-C10-C11 -80°; hydrogen bond O7-H···O3 1.78 Å", "energy_above_the_lowest_kj_per_mol": 0.0}
{"conformer": "2", "shape": "C1-C2-N4-C5 -178°; C2-N4-C5-C6 -83°; N4-C5-C6-O7 60°; C5-C6-O7-H22 11°; C5-C6-C10-C11 100°; hydrogen bond O7-H···O3 1.88 Å", "energy_above_the_lowest_kj_per_mol": 3.7}
{"conformer": "3", "shape": "C1-C2-N4-C5 176°; C2-N4-C5-C6 -101°; N4-C5-C6-O7 -177°; C5-C6-O7-H22 -171°; C5-C6-C10-C11 74°", "energy_above_the_lowest_kj_per_mol": 13.2}
{"conformer": "4", "shape": "C1-C2-N4-C5 179°; C2-N4-C5-C6 75°; N4-C5-C6-O7 -72°; C5-C6-O7-H22 21°; C5-C6-C10-C11 178°; hydrogen bond O7-H···O3 1.79 Å", "energy_above_the_lowest_kj_per_mol": 13.9}